**Electron affinities of radicals (calculated, isolated molecules, 298.15 K, machine-learned potential, ±1.8 kJ/mol)**

{"radical": "FC1=C[N]N=C1", "anion": "Fc1cn[n-]c1", "electron_affinity_kj_per_mol": 289.3}
{"radical": "FC1=N[N]N=C1", "anion": "Fc1cn[n-]n1", "electron_affinity_kj_per_mol": 343.4}
{"radical": "FC1=CN=N[N]1", "anion": "Fc1cnn[n-]1", "electron_affinity_kj_per_mol": 343.4}